## Bond dissociation enthalpy by substituent (calculated, isolated molecules, 298.15 K, ±0.5 kcal/mol)

| substituent | molecule | product | bond dissociation enthalpy (kcal/mol) |
| --- | --- | --- | --- |
| tert-butyl | CSCCCCCC(C)(C)C | [CH2]CCCSC + [CH2]C(C)(C)C | 88.7 |
| cyclopropyl | CSCCCCCC1CC1 | [CH2]CCCSC + [CH2]C1CC1 | 85.8 |
| methylsulfonyl | CSCCCCCS(C)(=O)=O | [CH2]CCCSC + [CH2]S(C)(=O)=O | 93.0 |
| fluoro | CSCCCCCF | [CH2]CCCSC + [CH2]F | 92.0 |
| chloro | CSCCCCCCl | [CH2]CCCSC + [CH2]Cl | 88.3 |
| aminomethyl | CSCCCCCCN | [CH2]CCCSC + [CH2]CN | 89.0 |
| amino | CSCCCCCN | [CH2]CCCSC + [CH2]N | 81.7 |
| nitro | CSCCCCC[N+](=O)[O-] | [CH2]CCCSC + [CH2][N+](=O)[O-] | 91.1 |
| hydroxy | CSCCCCCO | [CH2]CCCSC + [CH2]O | 86.2 |
| dimethylamino | CSCCCCCN(C)C | [CH2]CCCSC + [CH2]N(C)C | 81.0 |
| bromo | CSCCCCCBr | [CH2]CCCSC + [CH2]Br | 89.8 |
| vinyl | C=CCCCCCSC | [CH2]C=C + [CH2]CCCSC | 74.5 |

| substituent | molecule | product | bond dissociation enthalpy (kcal/mol) |
| --- | --- | --- | --- |
| acetoxy | CC(=O)CNC(=O)C(N)OC(C)=O | CC(=O)[CH]NC(=O)C(N)OC(C)=O + [H] | 84.0 |
| tert-butyl | CC(=O)CNC(=O)C(N)C(C)(C)C | CC(=O)[CH]NC(=O)C(N)C(C)(C)C + [H] | 80.7 |
| fluoro | CC(=O)CNC(=O)C(N)F | CC(=O)[CH]NC(=O)C(N)F + [H] | 82.3 |
| carbamoyl | CC(=O)CNC(=O)C(N)C(N)=O | CC(=O)[CH]NC(=O)C(N)C(N)=O + [H] | 82.2 |
| hydroxymethyl | CC(=O)CNC(=O)C(N)CO | CC(=O)[CH]NC(=O)C(N)CO + [H] | 84.0 |
| methyl | CC(=O)CNC(=O)C(C)N | CC(=O)[CH]NC(=O)C(C)N + [H] | 81.3 |
| formyl | CC(=O)CNC(=O)C(N)C=O | CC(=O)[CH]NC(=O)C(N)C=O + [H] | 82.0 |
| carboxy | CC(=O)CNC(=O)C(N)C(=O)O | CC(=O)[CH]NC(=O)C(N)C(=O)O + [H] | 83.4 |
| dimethylamino | CC(=O)CNC(=O)C(N)N(C)C | CC(=O)[CH]NC(=O)C(N)N(C)C + [H] | 81.4 |
| bromo | CC(=O)CNC(=O)C(N)Br | CC(=O)[CH]NC(=O)C(N)Br + [H] | 82.6 |
| ethyl | CCC(N)C(=O)NCC(C)=O | CCC(N)C(=O)N[CH]C(C)=O + [H] | 81.0 |
| ethynyl | C#CC(N)C(=O)NCC(C)=O | C#CC(N)C(=O)N[CH]C(C)=O + [H] | 82.3 |